## Bonds broken and formed, computed (isolated molecules, 298.15 K, bond dissociation enthalpies in kJ/mol, ±1.9 kJ/mol)

C1CCCCC1 + CCl -> CC1CCCCC1 + Cl: ΔH -41.0 kJ/mol
  broken: C-H in C1CCCCC1 414.1, C-Cl in CCl 349.7
  formed: C-C in CC1CCCCC1 373.7, H-Cl in Cl 431.1